**Bond lengths and angles of C[C@@H]([C@@H]1CC[C@@H](OCCCO)C[C@H]1[N+](=O)[O-])S(N)(=O)=O, calculated (isolated molecules, atoms numbered as in the SMILES, hydrogens last)**

bond: length (Å)
- C1-C2: 1.522
- C2-C3: 1.538
- C3-C4: 1.531
- C4-C5: 1.526
- C5-C6: 1.522
- C6-O7: 1.417
- O7-C8: 1.423
- C8-C9: 1.514
- C9-C10: 1.521
- C10-O11: 1.415
- C6-C12: 1.519
- C12-C13: 1.520
- C13-N14: 1.502
- N14=O15: 1.220
- N14-O16: 1.224
- C2-S17: 1.791
- S17-N18: 1.644
- S17=O19: 1.429
- S17=O20: 1.431
- C13-C3: 1.529
- C1-H21: 1.088
- C1-H22: 1.087
- C1-H23: 1.089
- C2-H24: 1.093
- C3-H25: 1.092
- C4-H26: 1.088
- C4-H27: 1.094
- C5-H28: 1.090
- C5-H29: 1.093
- C6-H30: 1.100
- C8-H31: 1.095
- C8-H32: 1.095
- C9-H33: 1.091
- C9-H34: 1.092
- C10-H35: 1.097
- C10-H36: 1.089
- O11-H37: 0.962
- C12-H38: 1.090
- C12-H39: 1.091
- C13-H40: 1.088
- N18-H41: 1.009
- N18-H42: 1.010

angle: value (degrees)
- C1-C2-C3: 115.9
- C1-C2-S17: 110.2
- C3-C2-S17: 109.2
- C2-C3-C4: 114.8
- C2-C3-C13: 111.2
- C4-C3-C13: 107.7
- C3-C4-C5: 111.1
- C4-C5-C6: 111.0
- C5-C6-O7: 112.7
- C5-C6-C12: 110.6
- O7-C6-C12: 106.3
- C6-O7-C8: 114.1
- O7-C8-C9: 108.6
- C8-C9-C10: 112.9